Conformers, calculated (gas phase, atoms numbered as in the SMILES, hydrogens last, ±0.1 kcal/mol):

**CC[C@@]12CCSC[C@@H]1NCCC[C@@H](C#Cc1ccon1)C2**

{"conformer": "1", "shape": "C1-C2-C3-C4 -174°; C2 on C3 axial; C21 on C3 equatorial; N9 on C8 axial", "energy_above_the_lowest_kcal_per_mol": 0.00}
{"conformer": "2", "shape": "C1-C2-C3-C4 57°; C2 on C3 axial; C21 on C3 equatorial; N9 on C8 axial", "energy_above_the_lowest_kcal_per_mol": 0.22}
{"conformer": "3", "shape": "C1-C2-C3-C4 -179°; C2 on C3 axial; C21 on C3 equatorial; N9 on C8 axial", "energy_above_the_lowest_kcal_per_mol": 4.33}
{"conformer": "4", "shape": "C1-C2-C3-C4 46°; C2 on C3 axial; C21 on C3 equatorial; N9 on C8 axial", "energy_above_the_lowest_kcal_per_mol": 4.78}
{"conformer": "5", "shape": "C1-C2-C3-C4 -63°; C2 on C3 equatorial; C21 on C3 axial; N9 on C8 equatorial", "energy_above_the_lowest_kcal_per_mol": 5.77}

**CC[C@@]12CCSC[C@@H]1NCCC[C@H](C#Cc1ccon1)C2**

{"conformer": "1", "shape": "C1-C2-C3-C4 61°; C2 on C3 axial; C21 on C3 equatorial; N9 on C8 axial", "energy_above_the_lowest_kcal_per_mol": 0.00}
{"conformer": "2", "shape": "C1-C2-C3-C4 175°; C2 on C3 axial; C21 on C3 equatorial; N9 on C8 axial", "energy_above_the_lowest_kcal_per_mol": 1.07}
{"conformer": "3", "shape": "C1-C2-C3-C4 66°; C2 on C3 equatorial; C21 on C3 axial; N9 on C8 equatorial", "energy_above_the_lowest_kcal_per_mol": 4.25}
{"conformer": "4", "shape": "C1-C2-C3-C4 -85°; C2 on C3 axial; C21 on C3 equatorial; N9 on C8 axial", "energy_above_the_lowest_kcal_per_mol": 4.63}
{"conformer": "5", "shape": "C1-C2-C3-C4 63°; C2 on C3 axial; C21 on C3 equatorial; N9 on C8 axial", "energy_above_the_lowest_kcal_per_mol": 4.75}